## Reaction energies (calculated, isolated molecules, 298.15 K, machine-learned potential, ±0.7 kcal/mol)

reaction                                                                                                     type                                                   reaction enthalpy (kcal/mol)
CC(C)(C)COC(=O)NC[N+](=O)[O-] + chlorine, ClCl -> CC(C)(C)COC(=O)NC(Cl)[N+](=O)[O-] + hydrogen chloride, Cl  chlorination of a saturated carbon                     -23.2
CC(C)(C)COC(=O)NC[N+](=O)[O-] + chlorine, ClCl -> CC(C)(C)C(Cl)OC(=O)NC[N+](=O)[O-] + hydrogen chloride, Cl  chlorination of a saturated carbon                     -29.9
CC(C)(C)COC(=O)NC[N+](=O)[O-] + methane, C -> isobutane, CC(C)C + CCOC(=O)NC[N+](=O)[O-]                     exchange of groups with methane                        5.5
CC(C)(C)COC(=O)NC[N+](=O)[O-] + water, O -> CC(C)(C)COC(=O)O + NC[N+](=O)[O-]                                hydrolysis of the C(=O)-N bond                         7.0
CC(C)(C)COC(=O)NC[N+](=O)[O-] + water, O -> CC(C)(C)CO + O=C(O)NC[N+](=O)[O-]                                hydrolysis of the C(=O)-O bond                         5.4
CC(C)(C)COC(=O)NC[N+](=O)[O-] + 3 hydrogen, [H][H] -> CC(C)(C)COC(=O)NCN + 2 water, O                        reduction of the nitro group with hydrogen             -105.6
CC(C)CNC(=O)OCC(N)=O + water, O -> CC(C)CNC(=O)O + NC(=O)CO                                                  hydrolysis of the C(=O)-O bond                         1.7
CC(C)CNC(=O)OCC(N)=O + water, O -> CC(C)CNC(=O)OCC(=O)O + ammonia, N                                         hydrolysis of the C(=O)-N bond                         2.2
CC(C)CNC(=O)OCC(N)=O + methane, C -> isobutane, CC(C)C + CNC(=O)OCC(N)=O                                     exchange of groups with methane                        5.1
CC(C)CNC(=O)OCC(N)=O + chlorine, ClCl -> CC(C)(Cl)CNC(=O)OCC(N)=O + hydrogen chloride, Cl                    chlorination of a saturated carbon                     -34.3
CC(C)CNC(=O)OCC(N)=O + water, O -> CC(C)CN + NC(=O)COC(=O)O                                                  hydrolysis of the C(=O)-N bond                         10.3
CC(C)CNC(=O)OCC(N)=O + methane, C -> CCOC(=O)NCC(C)C + formamide, NC=O                                       exchange of groups with methane                        7.1
CC(C)CNC(=O)OCC(N)=O + chlorine, ClCl -> CC(C)CNC(=O)OC(Cl)C(N)=O + hydrogen chloride, Cl                    chlorination of a saturated carbon                     -26.5
CC(C)CNC(=O)OCC=O + hydrogen cyanide, C#N -> CC(C)CNC(=O)OCC(O)C#N                                           addition of hydrogen cyanide to the carbonyl group     -16.7
CC(C)CNC(=O)OCC=O + methanol, CO -> COC(O)COC(=O)NCC(C)C                                                     addition of methanol to the carbonyl group             -14.9
CC(C)CNC(=O)OCC=O + hydrogen, [H][H] -> CC(C)CNC(=O)OCCO                                                     hydrogenation of the C=O bond                          -20.0
CC(C)CNC(=O)OCC=O + chlorine, ClCl -> CC(C)C(Cl)NC(=O)OCC=O + hydrogen chloride, Cl                          chlorination of a saturated carbon                     -30.7
CC(C)CNC(=O)OCC=O + chlorine, ClCl -> CC(C)CNC(=O)OC(Cl)C=O + hydrogen chloride, Cl                          chlorination of a saturated carbon                     -27.0
CC(C)CNC(=O)OCC=O + hydrogen peroxide, OO -> CC(C)CNC(=O)OCC(=O)O + water, O                                 oxidation of the C(=O)-H group with hydrogen peroxide  -88.2
CC(C)CNC(=O)OCC=O + water, O -> CC(C)CN + O=CCOC(=O)O                                                        hydrolysis of the C(=O)-N bond                         11.0
CC(C)CNC(=O)OCC=O + water, O -> CC(C)CNC(=O)O + O=CCO                                                        hydrolysis of the C(=O)-O bond                         0.9
CC(C)CNC(=O)OCCl + water, O -> CC(C)CNC(=O)O + OCCl                                                          hydrolysis of the C(=O)-O bond                         1.1
CC(C)CNC(=O)OCCl + water, O -> CC(C)CNC(=O)OCO + hydrogen chloride, Cl                                       exchange of chlorine for hydroxyl                      -2.6
CC(C)CNC(=O)OCCl + chlorine, ClCl -> CC(C)CNC(=O)OC(Cl)Cl + hydrogen chloride, Cl                            chlorination of a saturated carbon                     -25.6
CC(C)CNC(=O)OCCl + methane, C -> isobutane, CC(C)C + CNC(=O)OCCl                                             exchange of groups with methane                        6.8
CC(C)CNC(=O)OCCl + chlorine, ClCl -> CC(C)C(Cl)NC(=O)OCCl + hydrogen chloride, Cl                            chlorination of a saturated carbon                     -31.0
CC(C)CNC(=O)OCCl + water, O -> CC(C)CN + O=C(O)OCCl                                                          hydrolysis of the C(=O)-N bond                         11.2
CC(C)CNC(=O)OCF + methane, C -> ethane, CC + CCCNC(=O)OCF                                                    exchange of groups with methane                        4.7
CC(C)CNC(=O)OCF + chlorine, ClCl -> CC(C)C(Cl)NC(=O)OCF + hydrogen chloride, Cl                              chlorination of a saturated carbon                     -31.1
CC(C)CNC(=O)OCF + water, O -> CC(C)CN + O=C(O)OCF                                                            hydrolysis of the C(=O)-N bond                         11.0
CC(C)CNC(=O)OCF + chlorine, ClCl -> CC(C)CNC(=O)OC(F)Cl + hydrogen chloride, Cl                              chlorination of a saturated carbon                     -28.9
CC(C)CNC(=O)OCF + water, O -> CC(C)CNC(=O)O + OCF                                                            hydrolysis of the C(=O)-O bond                         0.4
CC(C)CNC(=O)OCF + methane, C -> isobutane, CC(C)C + CNC(=O)OCF                                               exchange of groups with methane                        5.1
CC(C)CNC(=O)OCN(C)C + water, O -> CC(C)CNC(=O)O + CN(C)CO                                                    hydrolysis of the C(=O)-O bond                         3.2
CC(C)CNC(=O)OCN(C)C + chlorine, ClCl -> CC(C)CNC(=O)OCN(C)CCl + hydrogen chloride, Cl                        chlorination of a saturated carbon                     -35.1
CC(C)CNC(=O)OCN(C)C + methane, C -> ethane, CC + CCCNC(=O)OCN(C)C                                            exchange of groups with methane                        3.9
CC(C)CNC(=O)OCN(C)C + water, O -> CC(C)CN + CN(C)COC(=O)O                                                    hydrolysis of the C(=O)-N bond                         8.9
CC(C)CNC(=O)OCN(C)C + chlorine, ClCl -> CC(C)C(Cl)NC(=O)OCN(C)C + hydrogen chloride, Cl                      chlorination of a saturated carbon                     -32.5
CC(C)CNC(=O)OCO + methane, C -> isobutane, CC(C)C + CNC(=O)OCO                                               exchange of groups with methane                        5.1
CC(C)CNC(=O)OCO + chlorine, ClCl -> CC(C)CNC(=O)OC(O)Cl + hydrogen chloride, Cl                              chlorination of a saturated carbon                     -30.6
CC(C)CNC(=O)OCO -> CC(C)CNC(=O)OC=O + hydrogen, [H][H]                                                       loss of hydrogen from the alcohol                      13.4
CC(C)CNC(=O)OCO + chlorine, ClCl -> CC(CCl)CNC(=O)OCO + hydrogen chloride, Cl                                chlorination of a saturated carbon                     -28.2
CC(C)CNC(=O)OCO + water, O -> CC(C)CN + O=C(O)OCO                                                            hydrolysis of the C(=O)-N bond                         10.5
CC(C)CNC(=O)OCO + water, O -> CC(C)CNC(=O)O + OCO                                                            hydrolysis of the C(=O)-O bond                         3.8
CC(C)CNC(=O)OCS(C)(=O)=O + water, O -> CC(C)CNC(=O)O + CS(=O)(=O)CO                                          hydrolysis of the C(=O)-O bond                         -0.1
CC(C)CNC(=O)OCS(C)(=O)=O + chlorine, ClCl -> CC(C)C(Cl)NC(=O)OCS(C)(=O)=O + hydrogen chloride, Cl            chlorination of a saturated carbon                     -31.1
CC(C)CNC(=O)OCS(C)(=O)=O + water, O -> CC(C)CN + CS(=O)(=O)COC(=O)O                                          hydrolysis of the C(=O)-N bond                         11.7
CC(C)CNC(=O)OCS(C)(=O)=O + chlorine, ClCl -> CC(CCl)CNC(=O)OCS(C)(=O)=O + hydrogen chloride, Cl              chlorination of a saturated carbon                     -29.3
CC(C)CNC(=O)OCS(C)(=O)=O + methane, C -> propane, CCC + CCNC(=O)OCS(C)(=O)=O                                 exchange of groups with methane                        4.5